## Tautomers, computed (gas phase, 298.15 K, from a machine-learned potential, ±0.5 kcal/mol)

tautomer A	tautomer B	ΔH (A to B) (kcal/mol)	ΔG (A to B) (kcal/mol)	B at equilibrium (%)
C=C(O)c1cc(B(O)O)no1	CC(=O)c1cc(B(O)O)no1	-10.3	-10.9	>99
C=C(O)c1cc(Br)no1	CC(=O)c1cc(Br)no1	-10.0	-10.5	>99
C=C(O)c1cc(C(C)C)no1	CC(=O)c1cc(C(C)C)no1	-10.7	-11.2	>99